## Conformers (calculated, gas phase, atoms numbered as in the SMILES, hydrogens last, ±0.4 kJ/mol)

### OC/C(O)=C/Br

conformer: shape | ΔE (kJ/mol)
- 1: H7-O1-C2-C3 -55°; O1-C2-C3-O4 59°; C2-C3-O4-H10 -178° | 0.00
- 2: H7-O1-C2-C3 180°; O1-C2-C3-O4 180°; C2-C3-O4-H10 180° | 4.14
- 3: H7-O1-C2-C3 71°; O1-C2-C3-O4 44°; C2-C3-O4-H10 -16°; hydrogen bond O4-H···O1 2.19 Å | 9.28
- 4: H7-O1-C2-C3 -161°; O1-C2-C3-O4 42°; C2-C3-O4-H10 -21°; hydrogen bond O4-H···O1 2.08 Å | 13.42
- 5: H7-O1-C2-C3 -62°; O1-C2-C3-O4 171°; C2-C3-O4-H10 -7° | 23.91

### OC/C(O)=C\Br

- 1: H7-O1-C2-C3 -81°; O1-C2-C3-O4 -31°; C2-C3-O4-H10 14°; hydrogen bond O4-H···O1 2.03 Å | 0.00
- 2: H7-O1-C2-C3 -179°; O1-C2-C3-O4 0°; C2-C3-O4-H10 0°; hydrogen bond O4-H···O1 1.89 Å | 2.61
- 3: H7-O1-C2-C3 -52°; O1-C2-C3-O4 54°; C2-C3-O4-H10 -176° | 8.18
- 4: H7-O1-C2-C3 -170°; O1-C2-C3-O4 72°; C2-C3-O4-H10 -174° | 18.33

### CC(=O)N1CN[C@@H]2SCC[C@@]21CNc1nnn[nH]1

- 1: C1-C2-N4-C5 3°; C10-C11-C12-N13 -179°; C11-C12-N13-C14 111°; C12-N13-C14-N15 159°; hydrogen bond N18-H···O3 1.91 Å | 0.00
- 2: C1-C2-N4-C5 -1°; C10-C11-C12-N13 -177°; C11-C12-N13-C14 119°; C12-N13-C14-N15 151°; hydrogen bond N18-H···O3 1.90 Å | 7.38
- 3: C1-C2-N4-C5 0°; C10-C11-C12-N13 -55°; C11-C12-N13-C14 -172°; C12-N13-C14-N15 -12°; hydrogen bond N13-H···O3 1.83 Å | 9.46
- 4: C1-C2-N4-C5 4°; C10-C11-C12-N13 -174°; C11-C12-N13-C14 118°; C12-N13-C14-N15 153°; hydrogen bond N18-H···O3 1.91 Å | 9.56
- 5: C1-C2-N4-C5 3°; C10-C11-C12-N13 27°; C11-C12-N13-C14 -77°; C12-N13-C14-N15 170°; hydrogen bond N18-H···O3 1.91 Å | 10.25

### C[C@@]1(O)CSc2nc(OC(F)(F)F)oc2S[C@@H]1C(N)=O

- 1: C1-C2-O3-H24 167°; N7-C8-O9-C10 1°; C8-O9-C10-F11 61°; S16-C17-C18-N19 -65°; C17-C18-N19-H28 -175°; hydrogen bond N19-H···O3 2.13 Å | 0.00
- 2: C1-C2-O3-H24 -69°; N7-C8-O9-C10 -2°; C8-O9-C10-F11 62°; S16-C17-C18-N19 83°; C17-C18-N19-H28 -171°; hydrogen bond O3-H···O20 1.90 Å | 1.53
- 3: C1-C2-O3-H24 -164°; N7-C8-O9-C10 2°; C8-O9-C10-F11 61°; S16-C17-C18-N19 44°; C17-C18-N19-H28 -178°; hydrogen bond O3-H···O20 1.80 Å | 5.89

### N#C[C@@H]1CCN(S)C(=O)C1

conformer: shape; ΔE (kJ/mol)
- 1: C5-N6-S7-H16 161°; 0.00
- 2: C5-N6-S7-H16 -160°; 0.21
- 3: C5-N6-S7-H16 -92°; 7.84
- 4: C5-N6-S7-H16 92°; 12.72

### C/C(=C/Cc1ccccc1)C(F)(F)F

conformer: shape | ΔE (kJ/mol)
- 1: C2-C3-C4-C5 -121°; C3-C4-C5-C6 65°; C1-C2-C11-F12 121° | 0.00
- 2: C2-C3-C4-C5 -121°; C3-C4-C5-C6 -101°; C1-C2-C11-F12 0° | 0.01
- 3: C2-C3-C4-C5 -118°; C3-C4-C5-C6 53°; C1-C2-C11-F12 -125° | 0.51
- 4: C2-C3-C4-C5 113°; C3-C4-C5-C6 90°; C1-C2-C11-F12 30° | 2.91